Calculated positions (Å), relaxed molecules. Atoms in the order of the SMILES, hydrogens last

atom,x (Å),y (Å),z (Å)
C1,-1.718,1.944,-0.718
O2,-1.004,1.026,-1.524
C3,0.387,1.106,-1.303
C4,0.795,0.456,0.001
S5,1.715,1.243,1.081
C6,0.317,-0.967,0.195
C7,-0.582,-1.084,1.424
C8,1.510,-1.916,0.308
H9,-1.575,1.746,0.348
H10,-2.769,1.828,-0.966
H11,-1.405,2.969,-0.927
H12,0.859,0.555,-2.121
H13,0.733,2.142,-1.324
H14,-0.269,-1.231,-0.688
H15,-1.463,-0.450,1.333
H16,-0.032,-0.789,2.318
H17,-0.916,-2.114,1.543
H18,1.158,-2.944,0.392
H19,2.097,-1.673,1.192
H20,2.160,-1.846,-0.564

Bonds of each atom but hydrogen, with their lengths:
C1: O2 1.415, H9 1.094, H10 1.086, H11 1.092
O2: C1 1.415, C3 1.411
C3: O2 1.411, C4 1.513, H12 1.093, H13 1.092
C4: C3 1.513, S5 1.622, C6 1.514
S5: C4 1.622
C6: C4 1.514, C7 1.527, C8 1.529, H14 1.092
C7: C6 1.527, H15 1.089, H16 1.090, H17 1.089
C8: C6 1.529, H18 1.090, H19 1.089, H20 1.090

Double bond: C4=S5

SMILES: COCC(=S)C(C)C

---

atom,x (Å),y (Å),z (Å)
C1,-4.492,-1.014,-1.422
O2,-3.713,0.043,-0.847
C3,-2.620,-0.368,-0.190
O4,-2.306,-1.524,-0.073
C5,-1.871,0.812,0.379
C6,-0.460,0.472,0.770
N7,0.483,0.791,-0.011
C8,1.838,0.444,0.393
C9,2.826,0.753,-0.721
C10,2.545,-0.110,-1.943
C11,4.252,0.551,-0.226
O12,-0.209,-0.155,1.946
C13,-1.289,-0.516,2.801
H14,-4.824,-1.702,-0.650
H15,-5.337,-0.527,-1.895
H16,-3.901,-1.557,-2.154
H17,-1.820,1.585,-0.382
H18,-2.452,1.208,1.213
H19,1.900,-0.618,0.657
H20,2.104,1.005,1.295
H21,2.689,1.802,-0.996
H22,1.518,0.018,-2.279
H23,2.695,-1.165,-1.701
H24,3.215,0.144,-2.765
H25,4.409,-0.485,0.081
H26,4.974,0.777,-1.010
H27,4.470,1.191,0.629
H28,-1.999,-1.160,2.286
H29,-1.787,0.368,3.199
H30,-0.836,-1.064,3.621

Bonds of each atom but hydrogen, with their lengths:
C1: O2 1.433, H14 1.086, H15 1.084, H16 1.086
O2: C1 1.433, C3 1.340
C3: O2 1.340, O4 1.204, C5 1.509
O4: C3 1.204
C5: C3 1.509, C6 1.503, H17 1.086, H18 1.091
C6: C5 1.503, N7 1.265, O12 1.356
N7: C6 1.265, C8 1.456
C8: N7 1.456, C9 1.521, H19 1.096, H20 1.095
C9: C8 1.521, C10 1.522, C11 1.523, H21 1.093
C10: C9 1.522, H22 1.088, H23 1.093, H24 1.090
C11: C9 1.523, H25 1.092, H26 1.090, H27 1.090
O12: C6 1.356, C13 1.424
C13: O12 1.424, H28 1.088, H29 1.090, H30 1.085

Double bonds: C3=O4, C6=N7

SMILES: COC(=O)C/C(=N/CC(C)C)OC